Calculated reaction energies (isolated molecules, 298.15 K, ±0.7 kcal/mol):

reaction: type; ΔH (kcal/mol); ΔG (kcal/mol)
- CC(=O)NC(Cl)NC(=O)C(N)CO + hydrogen chloride (Cl) → CC(=O)NCNC(=O)C(N)CO + chlorine (ClCl): reverse of the chlorination of a saturated carbon; 25.9; 25.7
- CC(=O)NCNC(=O)C(C)N + methanol (CO) → CC(=O)NCNC(=O)C(N)CO + methane (C): reverse of the exchange of groups with methane; -7.9; -5.3
- CC(=O)NCNC(=O)C(N)(Cl)Cl + hydrogen chloride (Cl) → CC(=O)NCNC(=O)C(N)Cl + chlorine (ClCl): reverse of the chlorination of a saturated carbon; 25.6; 24.9
- CC(=O)NCNC(C)=O + NCCl → CC(=O)NCNC(=O)C(N)Cl + methane (C): reverse of the exchange of groups with methane; -3.3; -0.2
- CC(=O)NCNC(=O)C(N)(F)Cl + hydrogen chloride (Cl) → CC(=O)NCNC(=O)C(N)F + chlorine (ClCl): reverse of the chlorination of a saturated carbon; 31.3; 30.3
- NC(F)C(=O)NCNC(=O)CCl + hydrogen chloride (Cl) → CC(=O)NCNC(=O)C(N)F + chlorine (ClCl): reverse of the chlorination of a saturated carbon; 26.2; 24.9
- CC(=O)NCNC=O + CC(N)N → CC(=O)NCNC(=O)C(N)N + methane (C): reverse of the exchange of groups with methane; -10.4; -7.7
- NC(N)C(=O)NCNC(=O)CCl + hydrogen chloride (Cl) → CC(=O)NCNC(=O)C(N)N + chlorine (ClCl): reverse of the chlorination of a saturated carbon; 26.0; 24.8